# Bond dissociation enthalpies (computed, gas phase, 298.15 K, ±2 kJ/mol)

## CC(C)N1CCCCC1=O

bond	radicals formed	bond dissociation enthalpy (kJ/mol)
C-C	[CH3] + C[CH]N1CCCCC1=O	348
C-N	C[CH]C + O=C1CCCC[N]1	381
C-H	[CH2]C(C)N1CCCCC1=O + [H]	423
C-H	C[C](C)N1CCCCC1=O + [H]	404
C-H	CC(C)N1[CH]CCCC1=O + [H]	378
C-H	CC(C)N1C[CH]CCC1=O + [H]	414
C-H	CC(C)N1CC[CH]CC1=O + [H]	410
C-H	CC(C)N1CCC[CH]C1=O + [H]	390

## CC1CCN(Br)C(=O)C1

bond	radicals formed	bond dissociation enthalpy (kJ/mol)
C-C	[CH3] + O=C1C[CH]CCN1Br	375
Br-N	CC1CC[N]C(=O)C1 + [Br]	225
C-H	[CH2]C1CCN(Br)C(=O)C1 + [H]	428
C-H	C[C]1CCN(Br)C(=O)C1 + [H]	408
C-H	CC1[CH]CN(Br)C(=O)C1 + [H]	420
C-H	CC1C[CH]N(Br)C(=O)C1 + [H]	388
C-H	CC1[CH]C(=O)N(Br)CC1 + [H]	395

## CC1CCN(C#N)C(=O)C1

bond	radicals formed	bond dissociation enthalpy (kJ/mol)
C-C	[CH3] + N#CN1CC[CH]CC1=O	374
C-N	CC1CC[N]C(=O)C1 + [C]#N	483
C-H	[CH2]C1CCN(C#N)C(=O)C1 + [H]	428
C-H	C[C]1CCN(C#N)C(=O)C1 + [H]	408
C-H	CC1[CH]CN(C#N)C(=O)C1 + [H]	419
C-H	CC1C[CH]N(C#N)C(=O)C1 + [H]	395
C-H	CC1[CH]C(=O)N(C#N)CC1 + [H]	395